Isomers (calculated, isolated molecules, 298.15 K, ±0.5 kcal/mol):

C15H18N6O3:

isomer	ΔH relative to the lowest isomer listed (kcal/mol)
NC(=O)c1cc(/C=N/c2nn[nH]n2)cc(COC2CCOCC2)c1	0.0
NC(=O)c1cc(/C=N\c2nn[nH]n2)cc(COC2CCOCC2)c1	5.8

C8H14N4O:

isomer	ΔH relative to the lowest isomer listed (kcal/mol)
COc1cc(N(C)C)nc(CN)n1	0.0
CN(C)CNc1cncc(CO)n1	13.5
C1CCC(OCc2nnn[nH]2)CC1	26.7
c1cc(OCN2CCCNC2)[nH]n1	27.6
NCc1ccccc1C(N)(N)NO	28.6
C1CCC(CNc2nnno2)CC1	32.3